**Tautomers (calculated, gas phase, 298.15 K, from a machine-learned potential, ±1.9 kJ/mol)**

tautomer A: tautomer B, ΔH (A to B) (kJ/mol), ΔG (A to B) (kJ/mol)
COC(=O)C1CCC(C2CC2)C1: COC(O)=C1CCC(C2CC2)C1, 110.8, 108.3
CSCC(=O)OCF: CSC=C(O)OCF, 99.6, 100.0